**Calculated geometry and vibrations (gas phase, Å, at the energy minimum)**

**C=Cc1cnncc1C(=O)N(c1snnc1C)[C@@H](N)OC, C12H14N6O2S**

Frequencies (harmonic, cm-1): 12, 37, 50, 55, 62, 75, 98, 107, 124, 136, 154, 172, 182, 196, 208, 220, 228, 253, 295, 326, 341, 345, 371, 402, 436, 472, 488, 547, 569, 582, 589, 604, 646, 659, 678, 712, 713, 758, 799, 824, 834, 858, 899, 933, 957, 963, 972, 990, 1010, 1019, 1022, 1030, 1067, 1071, 1110, 1151, 1166, 1181, 1188, 1212, 1232, 1252, 1279, 1315, 1318, 1325, 1342, 1355, 1380, 1406, 1423, 1442, 1457, 1482, 1483, 1488, 1494, 1500, 1516, 1583, 1586, 1607, 1667, 1682, 1734, 3018, 3052, 3085, 3104, 3126, 3152, 3153, 3155, 3167, 3187, 3190, 3248, 3506, 3598
Zero-point energy: 166.2 kcal/mol
Entropy at 298.15 K (vibrations below 60 cm^-1 counted as 60): 624.6 J/(mol K)
Rotational constants (GHz): 0.387, 0.280, 0.248

35
C12H14N6O2S
H 1.5611 -1.0270 2.2366
H -2.4279 -2.6263 -2.3381
C -2.1047 1.6820 -1.8728
C 1.9527 -0.0300 2.0721
N -0.6999 -0.7076 -0.3907
C 1.2211 2.3540 2.3949
C -0.7581 -0.5125 0.9700
C 3.2708 0.1606 1.9699
C -1.1327 -1.9935 -0.9543
N -0.8613 3.1435 1.8294
H -2.1895 1.8130 1.0430
C -0.3071 0.8351 1.4472
O -1.1568 -1.3599 1.7444
N -1.9822 -1.7586 -2.0741
S 1.5599 0.1691 -1.6879
C 0.9589 1.0443 1.9677
H 1.3026 -2.3598 0.2183
H -1.4282 -1.4539 -2.8661
H -2.1890 2.6382 -1.3572
O -0.0189 -2.7567 -1.3420
N 1.4097 1.4964 -2.6966
H 2.1759 2.6027 2.8386
H -1.6829 -2.4903 -0.1564
H 3.6916 1.1382 1.7783
H -2.7018 0.9332 -1.3591
C -0.6790 1.2574 -1.9354
C -1.1803 1.9236 1.4166
N 0.2006 1.9460 -2.7224
H 1.5099 -3.8854 -0.6625
H 0.1714 -3.7000 0.5002
C 0.7793 -3.1955 -0.2529
C -0.0893 0.2163 -1.2586
H -2.4955 1.8095 -2.8800
H 3.9580 -0.6671 2.0609
N 0.3616 3.3611 2.3193

**CC(=O)[C@@H]1C[C@@H]([C@H](O)n2ncnc2O)C[C@H](F)N1, C10H15FN4O3**

Frequencies (harmonic, cm-1): 21, 38, 59, 71, 95, 122, 130, 148, 176, 200, 231, 241, 287, 322, 324, 362, 378, 392, 402, 433, 455, 502, 521, 537, 564, 660, 672, 677, 690, 713, 739, 759, 786, 824, 837, 897, 898, 916, 959, 975, 980, 992, 1000, 1052, 1091, 1109, 1132, 1137, 1174, 1178, 1207, 1215, 1236, 1239, 1277, 1288, 1291, 1315, 1331, 1343, 1355, 1360, 1367, 1379, 1390, 1414, 1428, 1439, 1447, 1474, 1477, 1482, 1488, 1492, 1522, 1593, 1626, 1771, 3022, 3045, 3050, 3058, 3062, 3072, 3107, 3112, 3123, 3129, 3162, 3274, 3576, 3742, 3819
Zero-point energy: 167.9 kcal/mol
Entropy at 298.15 K (vibrations below 60 cm^-1 counted as 60): 545.3 J/(mol K)
Rotational constants (GHz): 0.704, 0.298, 0.264

33
C10H15FN4O3
C -1.8064 -1.0738 0.3101
H 3.8272 2.0332 0.1971
H -3.2826 0.9086 -2.7043
N -1.3804 -2.5016 -1.6423
H 2.8159 -0.4075 0.3016
O -3.0252 0.5339 -1.8559
N 1.8425 0.5322 1.8556
F 0.3839 2.3608 1.6935
C 0.7172 -0.8082 0.1546
H -1.4593 0.7601 2.3265
C -0.5565 0.2226 2.0350
H -1.3070 -3.0942 -3.6463
H -0.4780 -0.6740 2.6507
C 1.8748 0.1319 0.4498
O -1.7587 -2.2770 1.0141
H 2.6481 1.0729 2.1310
C 1.9337 1.3061 -0.5400
O 1.2701 1.3083 -1.5525
H -2.7154 -0.5484 0.6073
N -2.2686 -1.2107 -3.2781
C 0.6378 1.1039 2.3182
H -0.7627 0.7314 -0.0390
C -2.4358 -0.6348 -2.1096
C 2.8977 2.4208 -0.2215
C -1.6145 -2.3532 -2.9303
H 0.7175 -1.0542 -0.9049
H 0.7373 1.3344 3.3765
N -1.9369 -1.3721 -1.1139
H 3.1034 2.9844 -1.1261
H -1.3265 -2.9218 0.4391
H 2.4437 3.0803 0.5169
C -0.6047 -0.1678 0.5624
H 0.8688 -1.7266 0.7246

**CC(=O)[C@@H]1C[C@H]([C@@H](O)n2ncnc2O)C[C@@H](F)N1, C10H15FN4O3**

Frequencies (harmonic, cm-1): 21, 39, 47, 75, 97, 107, 112, 133, 143, 179, 212, 231, 273, 300, 317, 342, 359, 395, 402, 419, 481, 505, 514, 543, 564, 603, 627, 646, 686, 705, 738, 758, 789, 853, 871, 903, 910, 928, 965, 981, 991, 1025, 1034, 1070, 1086, 1106, 1127, 1135, 1162, 1172, 1200, 1210, 1235, 1260, 1272, 1286, 1302, 1308, 1320, 1343, 1352, 1359, 1366, 1383, 1400, 1402, 1419, 1436, 1445, 1470, 1474, 1478, 1485, 1492, 1500, 1594, 1622, 1775, 3017, 3029, 3041, 3046, 3055, 3077, 3092, 3093, 3109, 3118, 3166, 3274, 3573, 3787, 3817
Zero-point energy: 167.5 kcal/mol
Entropy at 298.15 K (vibrations below 60 cm^-1 counted as 60): 554.5 J/(mol K)
Rotational constants (GHz): 0.569, 0.305, 0.241

33
C10H15FN4O3
H 0.7519 -1.6793 -1.1172
H 0.3793 0.7695 -1.4536
O -2.5954 1.2924 -1.6369
H -4.2819 -0.1841 2.1428
O -1.6988 -2.6461 -1.0721
C 1.7118 -1.4737 1.4441
H 1.9683 2.4429 -1.9206
H -1.9700 -2.9129 -0.1870
H 1.8117 -1.7367 2.4960
H 2.1019 0.4511 2.0445
H -3.1706 2.0643 -1.6550
H 2.6130 0.0663 -0.7714
C 0.5071 0.3473 -0.4540
C -3.6902 -0.1081 1.2479
O 2.2481 2.4970 1.2412
C 2.6277 2.7216 -1.0999
N -3.7871 0.9397 0.3817
N -2.3084 -0.5542 -0.2560
N -2.8168 -1.0365 0.9183
C 2.2872 1.9660 0.1533
F 2.5109 -2.3709 0.7240
H 3.6437 2.4565 -1.3959
H -0.1312 0.9133 0.2318
H 2.5740 3.7898 -0.9159
C -1.3082 -1.3096 -1.0018
H -1.3343 -0.9120 -2.0161
C -2.9104 0.6063 -0.5362
C 0.1004 -1.1231 -0.4371
C 1.9675 0.4887 0.0047
H 0.0556 -2.7458 1.0043
C 0.2833 -1.6807 0.9679
N 2.2442 -0.1702 1.2613
H -0.3844 -1.1689 1.6631